Conformers, computed (isolated molecules, atoms numbered as in the SMILES, hydrogens last, ±0.4 kJ/mol):

CC(C)(C)c1cccc(/C=C/CBr)c1

| conformer | shape | ΔE (kJ/mol) |
| --- | --- | --- |
| 1 | C1-C2-C5-C6 178°; C8-C9-C10-C11 168°; C10-C11-C12-Br13 -114° | 0.0 |
| 2 | C1-C2-C5-C6 0°; C8-C9-C10-C11 -8°; C10-C11-C12-Br13 -114° | 0.2 |
| 3 | C1-C2-C5-C6 -1°; C8-C9-C10-C11 -6°; C10-C11-C12-Br13 113° | 0.2 |
| 4 | C1-C2-C5-C6 -179°; C8-C9-C10-C11 -10°; C10-C11-C12-Br13 -113° | 0.4 |
| 5 | C1-C2-C5-C6 119°; C8-C9-C10-C11 165°; C10-C11-C12-Br13 -114° | 0.4 |

CC(C)(C)c1cccc(/C=C\CBr)c1

| conformer | shape | ΔE (kJ/mol) |
| --- | --- | --- |
| 1 | C1-C2-C5-C6 3°; C8-C9-C10-C11 -142°; C10-C11-C12-Br13 -104° | 0.0 |
| 2 | C1-C2-C5-C6 -180°; C8-C9-C10-C11 40°; C10-C11-C12-Br13 -105° | 3.8 |
| 3 | C1-C2-C5-C6 2°; C8-C9-C10-C11 40°; C10-C11-C12-Br13 -106° | 4.0 |
| 4 | C1-C2-C5-C6 180°; C8-C9-C10-C11 43°; C10-C11-C12-Br13 125° | 8.3 |

CC(C)(C)c1cccc(/C=C/CC#N)c1

| conformer | shape | ΔE (kJ/mol) |
| --- | --- | --- |
| 1 | C1-C2-C5-C6 -2°; C8-C9-C10-C11 -7°; C10-C11-C12-C13 1° | 0.0 |
| 2 | C1-C2-C5-C6 -179°; C8-C9-C10-C11 -169°; C10-C11-C12-C13 -1° | 0.3 |
| 3 | C1-C2-C5-C6 -61°; C8-C9-C10-C11 167°; C10-C11-C12-C13 -123° | 2.9 |
| 4 | C1-C2-C5-C6 0°; C8-C9-C10-C11 8°; C10-C11-C12-C13 -124° | 3.2 |
| 5 | C1-C2-C5-C6 -3°; C8-C9-C10-C11 163°; C10-C11-C12-C13 -123° | 3.4 |

CC(C)(C)c1cccc(/C=C\CC#N)c1

| conformer | shape | ΔE (kJ/mol) |
| --- | --- | --- |
| 1 | C1-C2-C5-C6 3°; C8-C9-C10-C11 -137°; C10-C11-C12-C13 -101° | 0.0 |
| 2 | C1-C2-C5-C6 179°; C8-C9-C10-C11 43°; C10-C11-C12-C13 -104° | 3.6 |
| 3 | C1-C2-C5-C6 -117°; C8-C9-C10-C11 -139°; C10-C11-C12-C13 140° | 4.8 |
| 4 | C1-C2-C5-C6 179°; C8-C9-C10-C11 -43°; C10-C11-C12-C13 -138° | 5.6 |

CC(C)(C)c1cccc(/C=C/CC(N)=O)c1

| conformer | shape | ΔE (kJ/mol) |
| --- | --- | --- |
| 1 | C1-C2-C5-C6 -180°; C8-C9-C10-C11 -170°; C10-C11-C12-C13 -110°; C11-C12-C13-N14 28°; C12-C13-N14-H33 176° | 0.0 |
| 2 | C1-C2-C5-C6 0°; C8-C9-C10-C11 -1°; C10-C11-C12-C13 -110°; C11-C12-C13-N14 30°; C12-C13-N14-H33 178° | 0.1 |
| 3 | C1-C2-C5-C6 -60°; C8-C9-C10-C11 169°; C10-C11-C12-C13 -112°; C11-C12-C13-N14 29°; C12-C13-N14-H33 1° | 0.1 |
| 4 | C1-C2-C5-C6 -60°; C8-C9-C10-C11 -14°; C10-C11-C12-C13 -111°; C11-C12-C13-N14 27°; C12-C13-N14-H33 175° | 0.5 |
| 5 | C1-C2-C5-C6 -2°; C8-C9-C10-C11 166°; C10-C11-C12-C13 -111°; C11-C12-C13-N14 27°; C12-C13-N14-H33 175° | 0.5 |

CC(C)(C)c1cccc(/C=C\CCN)c1

| conformer | shape | ΔE (kJ/mol) |
| --- | --- | --- |
| 1 | C1-C2-C5-C6 -178°; C8-C9-C10-C11 -140°; C10-C11-C12-C13 -116°; C11-C12-C13-N14 63°; C12-C13-N14-H34 -64° | 0.0 |
| 2 | C1-C2-C5-C6 -118°; C8-C9-C10-C11 -132°; C10-C11-C12-C13 111°; C11-C12-C13-N14 -66°; C12-C13-N14-H34 55° | 4.3 |
| 3 | C1-C2-C5-C6 -58°; C8-C9-C10-C11 -48°; C10-C11-C12-C13 -115°; C11-C12-C13-N14 65°; C12-C13-N14-H34 61° | 5.2 |
| 4 | C1-C2-C5-C6 -1°; C8-C9-C10-C11 -45°; C10-C11-C12-C13 -123°; C11-C12-C13-N14 68°; C12-C13-N14-H34 -56° | 6.9 |